# Tautomeric equilibria, computed (isolated molecules, 298.15 K, machine-learned potential, ±3 kJ/mol)

tautomer A,tautomer B,ΔH (A to B) (kJ/mol),ΔG (A to B) (kJ/mol),B at equilibrium (%)
CSc1cccc(NC(=O)CN(C)C)c1,CSc1cccc(NC(O)=CN(C)C)c1,97.4,96.1,<1
CSc1cccc(NC(=O)CN(C)C)c1,CSc1cccc(N=C(O)CN(C)C)c1,57.7,58.3,<1